Computed bond strengths (isolated molecules, 298.15 K, ±0.02 eV)

C=CCNC(=O)C(N)C(=O)OC

bond,radicals formed,bond dissociation enthalpy (eV)
C-C,[CH]=C + [CH2]NC(=O)C(N)C(=O)OC,4.049
C-N,[CH2]C=C + COC(=O)C(N)C([NH])=O,3.657
C-N,C=CC[NH] + COC(=O)C(N)[C]=O,4.328
C-C,C=CCN[C]=O + COC(=O)[CH]N,2.999
C-N,C=CCNC(=O)[CH]C(=O)OC + [NH2],3.424
C-C,C=CCNC(=O)[CH]N + CO[C]=O,3.476
C-O,C=CCNC(=O)C(N)[C]=O + C[O],4.396
C-O,C=CCNC(=O)C(N)C([O])=O + [CH3],3.831
C-H,[CH]=CCNC(=O)C(N)C(=O)OC + [H],4.818
C-H,C=[C]CNC(=O)C(N)C(=O)OC + [H],4.751
C-H,C=C[CH]NC(=O)C(N)C(=O)OC + [H],3.429
N-H,C=CC[N]C(=O)C(N)C(=O)OC + [H],4.762
C-H,C=CCNC(=O)[C](N)C(=O)OC + [H],3.095
N-H,C=CCNC(=O)C([NH])C(=O)OC + [H],4.420
C-H,[CH2]OC(=O)C(N)C(=O)NCC=C + [H],4.337

C=CCNC(=O)C(N)C(C)(C)C

bond,radicals formed,bond dissociation enthalpy (eV)
C-C,[CH]=C + [CH2]NC(=O)C(N)C(C)(C)C,4.038
C-N,[CH2]C=C + CC(C)(C)C(N)C([NH])=O,3.564
C-N,C=CC[NH] + CC(C)(C)C(N)[C]=O,4.219
C-C,C=CCN[C]=O + CC(C)(C)[CH]N,3.551
C-N,C=CCNC(=O)[CH]C(C)(C)C + [NH2],3.574
C-C,C=CCNC(=O)[CH]N + C[C](C)C,3.197
C-C,C=CCNC(=O)C(N)[C](C)C + [CH3],3.695
C-H,[CH]=CCNC(=O)C(N)C(C)(C)C + [H],4.813
C-H,C=[C]CNC(=O)C(N)C(C)(C)C + [H],4.727
C-H,C=C[CH]NC(=O)C(N)C(C)(C)C + [H],3.410
N-H,C=CC[N]C(=O)C(N)C(C)(C)C + [H],4.712
C-H,C=CCNC(=O)[C](N)C(C)(C)C + [H],3.731
N-H,C=CCNC(=O)C([NH])C(C)(C)C + [H],4.339
C-H,[CH2]C(C)(C)C(N)C(=O)NCC=C + [H],4.397

C=CCNC(=O)C(N)C(F)(F)F

bond,radicals formed,bond dissociation enthalpy (eV)
C-C,[CH]=C + [CH2]NC(=O)C(N)C(F)(F)F,4.052
C-N,[CH2]C=C + [NH]C(=O)C(N)C(F)(F)F,3.619
C-N,C=CC[NH] + NC([C]=O)C(F)(F)F,4.319
C-C,C=CCN[C]=O + N[CH]C(F)(F)F,3.401
C-N,C=CCNC(=O)[CH]C(F)(F)F + [NH2],3.746
C-C,C=CCNC(=O)[CH]N + F[C](F)F,3.664
C-F,C=CCNC(=O)C(N)[C](F)F + [F],5.456
C-H,[CH]=CCNC(=O)C(N)C(F)(F)F + [H],4.849
C-H,C=[C]CNC(=O)C(N)C(F)(F)F + [H],4.743
C-H,C=C[CH]NC(=O)C(N)C(F)(F)F + [H],3.438
N-H,C=CC[N]C(=O)C(N)C(F)(F)F + [H],4.772
C-H,C=CCNC(=O)[C](N)C(F)(F)F + [H],3.589
N-H,C=CCNC(=O)C([NH])C(F)(F)F + [H],4.448

C=CCNC(=O)C(N)C1CC1

bond,radicals formed,bond dissociation enthalpy (eV)
C-C,[CH]=C + [CH2]NC(=O)C(N)C1CC1,4.035
C-N,[CH2]C=C + [NH]C(=O)C(N)C1CC1,3.612
C-N,C=CC[NH] + NC([C]=O)C1CC1,4.296
C-C,C=CCN[C]=O + N[CH]C1CC1,3.561
C-N,C=CCNC(=O)[CH]C1CC1 + [NH2],3.510
C-C,C=CCNC(=O)[CH]N + [CH]1CC1,3.783
C-H,[CH]=CCNC(=O)C(N)C1CC1 + [H],4.825
C-H,C=[C]CNC(=O)C(N)C1CC1 + [H],4.738
C-H,C=C[CH]NC(=O)C(N)C1CC1 + [H],3.451
N-H,C=CC[N]C(=O)C(N)C1CC1 + [H],4.821
C-H,C=CCNC(=O)[C](N)C1CC1 + [H],3.695
N-H,C=CCNC(=O)C([NH])C1CC1 + [H],4.381
C-H,C=CCNC(=O)C(N)[C]1CC1 + [H],4.612
C-H,C=CCNC(=O)C(N)C1[CH]C1 + [H],4.728

C=CCNC(=O)C(N)C=C

bond,radicals formed,bond dissociation enthalpy (eV)
C-C,[CH]=C + [CH2]NC(=O)C(N)C=C,4.040
C-N,[CH2]C=C + C=CC(N)C([NH])=O,3.635
C-N,C=CC[NH] + C=CC(N)[C]=O,4.269
C-C,C=CCN[C]=O + C=C[CH]N,2.920
C-N,C=C[CH]C(=O)NCC=C + [NH2],3.114
C-C,C=CCNC(=O)[CH]N + [CH]=C,3.825
C-H,[CH]=CCNC(=O)C(N)C=C + [H],4.834
C-H,C=[C]CNC(=O)C(N)C=C + [H],4.745
C-H,C=C[CH]NC(=O)C(N)C=C + [H],3.416
N-H,C=CC[N]C(=O)C(N)C=C + [H],4.758
C-H,C=CCNC(=O)[C](N)C=C + [H],3.255
N-H,C=CCNC(=O)C([NH])C=C + [H],4.384
C-H,C=[C]C(N)C(=O)NCC=C + [H],4.779
C-H,[CH]=CC(N)C(=O)NCC=C + [H],4.839

C=CCNC(=O)C(N)CO

bond,radicals formed,bond dissociation enthalpy (eV)
C-C,[CH]=C + [CH2]NC(=O)C(N)CO,4.047
C-N,[CH2]C=C + [NH]C(=O)C(N)CO,3.662
C-N,C=CC[NH] + NC([C]=O)CO,4.349
C-C,C=CCN[C]=O + N[CH]CO,3.691
C-N,C=CCNC(=O)[CH]CO + [NH2],3.693
C-C,C=CCNC(=O)[CH]N + [CH2]O,3.395
C-O,[CH2]C(N)C(=O)NCC=C + [OH],4.241
C-H,[CH]=CCNC(=O)C(N)CO + [H],4.837
C-H,C=[C]CNC(=O)C(N)CO + [H],4.724
C-H,C=C[CH]NC(=O)C(N)CO + [H],3.431
N-H,C=CC[N]C(=O)C(N)CO + [H],4.793
C-H,C=CCNC(=O)[C](N)CO + [H],3.782
N-H,C=CCNC(=O)C([NH])CO + [H],4.391
C-H,C=CCNC(=O)C(N)[CH]O + [H],4.047
O-H,C=CCNC(=O)C(N)C[O] + [H],4.660

C=CCNC(=O)C(N)Cc1ccccc1

bond,radicals formed,bond dissociation enthalpy (eV)
C-C,[CH]=C + [CH2]NC(=O)C(N)Cc1ccccc1,4.044
C-N,[CH2]C=C + [NH]C(=O)C(N)Cc1ccccc1,3.666
C-N,C=CC[NH] + NC([C]=O)Cc1ccccc1,4.311
C-C,C=CCN[C]=O + N[CH]Cc1ccccc1,3.643
C-N,C=CCNC(=O)[CH]Cc1ccccc1 + [NH2],3.658
C-C,C=CCNC(=O)[CH]N + [CH2]c1ccccc1,2.948
C-C,[CH2]C(N)C(=O)NCC=C + [c]1ccccc1,4.560
C-H,[CH]=CCNC(=O)C(N)Cc1ccccc1 + [H],4.819
C-H,C=[C]CNC(=O)C(N)Cc1ccccc1 + [H],4.750
C-H,C=C[CH]NC(=O)C(N)Cc1ccccc1 + [H],3.584
N-H,C=CC[N]C(=O)C(N)Cc1ccccc1 + [H],4.755
C-H,C=CCNC(=O)[C](N)Cc1ccccc1 + [H],3.764
N-H,C=CCNC(=O)C([NH])Cc1ccccc1 + [H],4.378
C-H,C=CCNC(=O)C(N)[CH]c1ccccc1 + [H],3.960
C-H,C=CCNC(=O)C(N)Cc1[c]cccc1 + [H],4.849
C-H,C=CCNC(=O)C(N)Cc1c[c]ccc1 + [H],4.876
C-H,C=CCNC(=O)C(N)Cc1cc[c]cc1 + [H],4.892

C=CCNC(=O)C(N)Cl

bond,radicals formed,bond dissociation enthalpy (eV)
C-C,[CH]=C + [CH2]NC(=O)C(N)Cl,4.079
C-N,[CH2]C=C + [NH]C(=O)C(N)Cl,3.580
C-N,C=CC[NH] + NC(Cl)[C]=O,4.342
C-C,C=CCN[C]=O + N[CH]Cl,3.595
C-N,C=CCNC(=O)[CH]Cl + [NH2],3.623
C-Cl,C=CCNC(=O)[CH]N + [Cl],3.197
C-H,[CH]=CCNC(=O)C(N)Cl + [H],4.819
C-H,C=[C]CNC(=O)C(N)Cl + [H],4.747
C-H,C=C[CH]NC(=O)C(N)Cl + [H],3.543
N-H,C=CC[N]C(=O)C(N)Cl + [H],4.681
C-H,C=CCNC(=O)[C](N)Cl + [H],3.670
N-H,C=CCNC(=O)C([NH])Cl + [H],4.509